Proton affinities (calculated, gas phase, 298.15 K, ±0.4 kcal/mol)

NC(CCl)CCO:

{"ion_formed": "[NH3+]C(CCl)CCO", "atom": "N", "proton_affinity_kcal_per_mol": 225.5}

NC(CF)CBr:

{"ion_formed": "[NH3+]C(CF)CBr", "atom": "N", "proton_affinity_kcal_per_mol": 213.7}

NC(CF)CC(=O)O:

{"ion_formed": "[NH3+]C(CF)CC(=O)O", "atom": "N", "proton_affinity_kcal_per_mol": 220.8}

NC(CF)CC1CC1:

{"ion_formed": "[NH3+]C(CF)CC1CC1", "atom": "N", "proton_affinity_kcal_per_mol": 221.6}

NC(CO)C(F)(F)F:

{"ion_formed": "[NH3+]C(CO)C(F)(F)F", "atom": "N", "proton_affinity_kcal_per_mol": 208.5}

NC(CO)OC(F)(F)F:

{"ion_formed": "[NH3+]C(CO)OC(F)(F)F", "atom": "N", "proton_affinity_kcal_per_mol": 207.4}

NC(CS)C(=O)O:

{"ion_formed": "[NH3+]C(CS)C(=O)O", "atom": "N", "proton_affinity_kcal_per_mol": 215.6}

NC(Cl)CC(F)F:

{"ion_formed": "[NH3+]C(Cl)CC(F)F", "atom": "N", "proton_affinity_kcal_per_mol": 204.9}